Distorted molecules: computed positions (Å), relaxed positions (Å), forces (meV/Å, ±9) and work on the way back, half of force times distance (meV); atoms in the order of the SMILES, hydrogens last

C=C[C@@H](S)S/C=C/C=O

atom,x (Å),y (Å),z (Å),x0 (Å),y0 (Å),z0 (Å),Fx (meV/Å),Fy (meV/Å),Fz (meV/Å),work (meV)
C1,2.303,1.057,-0.074,2.294,1.120,0.057,-4091,6194,5752,590
C2,1.322,1.135,1.102,1.368,1.073,1.013,6341,-4923,-8229,665
C3,1.005,-0.212,1.485,0.805,-0.207,1.530,-5452,4016,4694,661
S4,1.161,-0.210,3.262,1.085,-0.279,3.320,-1347,-2625,1905,197
S5,-1.130,-0.464,1.268,-0.997,-0.304,1.258,1853,-311,-2014,108
C6,-1.015,-0.538,-0.560,-1.044,-0.332,-0.475,1376,2853,2527,381
C7,-2.102,-0.566,-1.343,-2.159,-0.527,-1.198,-4001,-1517,13613,1071
C8,-2.135,-0.391,-2.561,-2.077,-0.497,-2.656,3220,-711,-16757,927
O9,-2.927,-0.663,-3.502,-3.024,-0.653,-3.397,-955,928,2273,170
H10,2.778,2.043,-0.283,2.676,2.063,-0.305,-655,-776,-307,29
H11,2.837,0.286,-0.392,2.700,0.216,-0.378,1510,-3771,-1179,20
H12,1.042,2.072,1.330,0.966,1.980,1.449,-1521,2550,1581,35
H13,1.227,-1.119,1.189,1.279,-1.059,1.049,1972,-3646,-2815,139
H14,0.369,-1.517,3.668,0.420,-1.424,3.519,1656,2720,-1090,250
H15,-0.073,0.061,-0.818,-0.101,-0.146,-0.979,-1014,-1637,-420,217
H16,-3.147,-0.662,-0.764,-3.128,-0.705,-0.750,2205,-253,-1329,17
H17,-1.067,-0.378,-3.126,-1.064,-0.319,-3.062,-1097,911,1794,83

Sum of the work: 5561 meV. Energy above the relaxed shape: 5871 meV

CP(C)/N=C/C=C/B(O)O

atom,x (Å),y (Å),z (Å),x0 (Å),y0 (Å),z0 (Å),Fx (meV/Å),Fy (meV/Å),Fz (meV/Å),work (meV)
C1,-0.300,2.569,-2.048,-0.321,2.418,-1.941,-6268,2017,11424,525
P2,-1.819,1.156,-1.568,-1.758,1.289,-1.747,-593,5514,-5615,851
C3,-2.872,2.243,-0.622,-2.814,2.337,-0.686,3612,6532,-4210,546
N4,-1.298,0.282,-0.425,-1.271,0.172,-0.551,4251,-3572,3658,23
C5,-0.064,-0.100,-0.349,-0.062,-0.208,-0.387,1090,-2993,2428,117
C6,0.355,-1.243,0.642,0.282,-1.236,0.586,175,1410,-2056,56
C7,1.662,-1.675,0.772,1.543,-1.662,0.777,-6231,-1742,3436,368
B8,1.845,-2.748,1.910,1.905,-2.766,1.816,4891,625,-3033,284
O9,3.142,-3.260,2.210,3.181,-3.220,2.010,1938,2986,-2764,374
O10,0.864,-3.383,2.443,0.913,-3.312,2.568,-5404,3227,-5358,-353
H11,0.184,1.961,-2.446,0.461,1.955,-2.542,8148,-8748,-7101,1496
H12,-0.652,3.317,-2.545,-0.661,3.307,-2.473,-1999,4407,-2851,-116
H13,0.200,2.762,-1.047,0.091,2.716,-0.976,-852,316,-1142,-1
H14,-3.079,3.328,-1.412,-3.206,3.163,-1.278,-27,-3616,2285,453
H15,-3.605,1.640,-0.434,-3.650,1.741,-0.327,-5129,-2446,1681,82
H16,-2.334,2.699,0.173,-2.263,2.730,0.169,109,-29,984,1
H17,0.855,0.144,-0.927,0.777,0.210,-0.957,-1040,796,-311,71
H18,-0.509,-1.731,1.034,-0.538,-1.653,1.158,-247,-273,877,47
H19,2.208,-1.135,0.174,2.320,-1.205,0.167,4087,2420,-2722,154
H20,3.869,-2.743,1.561,3.826,-2.796,1.445,-3036,-2168,2889,-45
H21,1.144,-3.762,3.144,1.248,-3.979,3.169,2525,-4662,7500,731

Sum of the work: 5665 meV. Energy above the relaxed shape: 6134 meV